**Conformers (calculated, gas phase, atoms numbered as in the SMILES, hydrogens last, ±0.004 eV)**

**CCCC(=O)/C=C/O**

conformer	shape	relative energy (eV)
1	C1-C2-C3-C4 -71°; C2-C3-C4-O5 -11°; C3-C4-C6-C7 179°; C6-C7-O8-H18 0°	0.000
2	C1-C2-C3-C4 -179°; C2-C3-C4-O5 0°; C3-C4-C6-C7 -180°; C6-C7-O8-H18 0°	0.001
3	C1-C2-C3-C4 -72°; C2-C3-C4-O5 -9°; C3-C4-C6-C7 1°; C6-C7-O8-H18 0°	0.004
4	C1-C2-C3-C4 71°; C2-C3-C4-O5 11°; C3-C4-C6-C7 -179°; C6-C7-O8-H18 -180°	0.025
5	C1-C2-C3-C4 -179°; C2-C3-C4-O5 0°; C3-C4-C6-C7 180°; C6-C7-O8-H18 180°	0.026

**CCCC(=O)/C=C\O**

conformer	shape	relative energy (eV)
1	C1-C2-C3-C4 -70°; C2-C3-C4-O5 -18°; C3-C4-C6-C7 178°; C6-C7-O8-H18 0°; hydrogen bond O8-H···O5 1.68 Å	0.000
2	C1-C2-C3-C4 -179°; C2-C3-C4-O5 0°; C3-C4-C6-C7 -180°; C6-C7-O8-H18 0°; hydrogen bond O8-H···O5 1.69 Å	0.001
3	C1-C2-C3-C4 62°; C2-C3-C4-O5 -109°; C3-C4-C6-C7 -178°; C6-C7-O8-H18 0°; hydrogen bond O8-H···O5 1.67 Å	0.017
4	C1-C2-C3-C4 176°; C2-C3-C4-O5 -50°; C3-C4-C6-C7 180°; C6-C7-O8-H18 0°; hydrogen bond O8-H···O5 1.66 Å	0.026

**C=CC/C(CP(C)C)=N\O**

conformer	shape	relative energy (eV)
1	C1-C2-C3-C4 -114°; C2-C3-C4-C5 92°; C3-C4-C5-P6 75°; C4-C5-P6-C7 77°; C4-N9-O10-H24 -180°	0.000
2	C1-C2-C3-C4 116°; C2-C3-C4-C5 -94°; C3-C4-C5-P6 -91°; C4-C5-P6-C7 40°; C4-N9-O10-H24 -180°	0.040
3	C1-C2-C3-C4 -114°; C2-C3-C4-C5 -86°; C3-C4-C5-P6 -74°; C4-C5-P6-C7 -75°; C4-N9-O10-H24 -180°	0.050